**Conformers (calculated, isolated molecules, atoms numbered as in the SMILES, hydrogens last, ±0.1 kcal/mol)**

**C=C[C@@H]1CCCC[C@@H]1C=C**

| conformer | shape | energy above the lowest (kcal/mol) |
| --- | --- | --- |
| 1 | C1-C2-C3-C4 -117°; C7-C8-C9-C10 119°; C2 on C3 axial; C9 on C8 equatorial | 0.00 |
| 2 | C1-C2-C3-C4 -13°; C7-C8-C9-C10 -3°; C2 on C3 axial; C9 on C8 equatorial | 0.56 |
| 3 | C1-C2-C3-C4 -6°; C7-C8-C9-C10 127°; C2 on C3 axial; C9 on C8 equatorial | 0.93 |
| 4 | C1-C2-C3-C4 128°; C7-C8-C9-C10 9°; C2 on C3 axial; C9 on C8 equatorial | 2.07 |
| 5 | C1-C2-C3-C4 -122°; C7-C8-C9-C10 115° | 5.50 |

**C=C[C@@H]1CCCC[C@H]1C=C**

| conformer | shape | energy above the lowest (kcal/mol) |
| --- | --- | --- |
| 1 | C1-C2-C3-C4 -113°; C7-C8-C9-C10 -114°; C2 on C3 equatorial; C9 on C8 equatorial | 0.00 |
| 2 | C1-C2-C3-C4 12°; C7-C8-C9-C10 12°; C2 on C3 equatorial; C9 on C8 equatorial | 1.37 |
| 3 | C1-C2-C3-C4 114°; C7-C8-C9-C10 114°; C2 on C3 equatorial; C9 on C8 equatorial | 2.16 |
| 4 | C1-C2-C3-C4 -118°; C7-C8-C9-C10 -118°; C2 on C3 axial; C9 on C8 axial | 2.77 |
| 5 | C1-C2-C3-C4 -117°; C7-C8-C9-C10 -10°; C2 on C3 axial; C9 on C8 axial | 2.99 |

**C=C[C@@H]1CCCC[C@@H]1Cl**

| conformer | shape | energy above the lowest (kcal/mol) |
| --- | --- | --- |
| 1 | C1-C2-C3-C4 -120°; C2 on C3 equatorial; Cl9 on C8 axial | 0.00 |
| 2 | C1-C2-C3-C4 0°; C2 on C3 equatorial; Cl9 on C8 axial | 0.69 |
| 3 | C1-C2-C3-C4 136°; C2 on C3 equatorial; Cl9 on C8 axial | 1.56 |
| 4 | C1-C2-C3-C4 -15°; C2 on C3 axial; Cl9 on C8 equatorial | 1.66 |
| 5 | C1-C2-C3-C4 -113°; C2 on C3 axial; Cl9 on C8 equatorial | 1.68 |

**C=C[C@@H]1CCCC[C@H]1Cl**

| conformer | shape | energy above the lowest (kcal/mol) |
| --- | --- | --- |
| 1 | C1-C2-C3-C4 -115°; C2 on C3 equatorial; Cl9 on C8 equatorial | 0.00 |
| 2 | C1-C2-C3-C4 3°; C2 on C3 equatorial; Cl9 on C8 equatorial | 0.19 |
| 3 | C1-C2-C3-C4 111°; C2 on C3 equatorial; Cl9 on C8 equatorial | 1.16 |
| 4 | C1-C2-C3-C4 -120°; C2 on C3 axial; Cl9 on C8 axial | 1.19 |
| 5 | C1-C2-C3-C4 -10°; C2 on C3 axial; Cl9 on C8 axial | 1.50 |

**C=C[C@@H]1CCCC[C@@H]1F**

| conformer | shape | energy above the lowest (kcal/mol) |
| --- | --- | --- |
| 1 | C1-C2-C3-C4 -116°; C2 on C3 equatorial; F9 on C8 axial | 0.00 |
| 2 | C1-C2-C3-C4 2°; C2 on C3 equatorial; F9 on C8 axial | 0.83 |
| 3 | C1-C2-C3-C4 -13°; C2 on C3 axial; F9 on C8 equatorial | 1.54 |
| 4 | C1-C2-C3-C4 -114°; C2 on C3 axial; F9 on C8 equatorial | 1.91 |
| 5 | C1-C2-C3-C4 139°; C2 on C3 axial; F9 on C8 equatorial | 2.85 |

**C=C[C@@H]1CCCC[C@H]1F**

| conformer | shape | energy above the lowest (kcal/mol) |
| --- | --- | --- |
| 1 | C1-C2-C3-C4 1°; C2 on C3 equatorial; F9 on C8 equatorial | 0.00 |
| 2 | C1-C2-C3-C4 -116°; C2 on C3 equatorial; F9 on C8 equatorial | 0.10 |
| 3 | C1-C2-C3-C4 121°; C2 on C3 equatorial; F9 on C8 equatorial | 0.85 |
| 4 | C1-C2-C3-C4 -122°; C2 on C3 axial; F9 on C8 axial | 1.08 |
| 5 | C1-C2-C3-C4 -10°; C2 on C3 axial; F9 on C8 axial | 1.29 |